## Reaction enthalpies from bond strengths, calculated (gas phase, 298.15 K, bond dissociation enthalpies in kJ/mol, ±2 kJ/mol)

C#CC=CCC(N)=O + Cl -> C#CC=CC(Cl)C(N)=O + [H][H]: ΔH 75.6 kJ/mol
  broken: C-H in C#CC=CCC(N)=O 335.1, Cl-H in Cl 431.1
  formed: C-Cl in C#CC=CC(Cl)C(N)=O 255.2, H-H in [H][H] 435.4